**Vibrations (computed, isolated molecules, harmonic)**

O=C(/C=N\O)N(O)c1nnc(/C=N\O)o1, C5H5N5O5

Frequencies (harmonic, cm-1): 27, 44, 58, 78, 104, 124, 158, 160, 234, 263, 316, 344, 383, 413, 435, 439, 470, 495, 525, 561, 585, 632, 682, 724, 757, 840, 855, 879, 897, 941, 967, 976, 996, 1050, 1089, 1143, 1310, 1326, 1327, 1385, 1388, 1399, 1431, 1536, 1540, 1638, 1678, 1700, 1721, 3219, 3223, 3550, 3833, 3834
Zero-point energy: 339.0 kJ/mol
Entropy at 298.15 K (vibrations below 60 cm^-1 counted as 60): 494.4 J/(mol K)
Rotational constants (GHz): 1.167, 0.391, 0.352

NCc1cncnc1OCCC(N)=O, C8H12N4O2

Frequencies (harmonic, cm-1): 22, 33, 48, 100, 114, 138, 158, 228, 250, 257, 268, 321, 344, 367, 457, 484, 492, 521, 570, 599, 638, 657, 666, 790, 810, 811, 863, 888, 930, 955, 963, 1004, 1005, 1057, 1086, 1107, 1127, 1141, 1154, 1221, 1246, 1269, 1275, 1312, 1327, 1347, 1376, 1394, 1403, 1432, 1440, 1463, 1484, 1496, 1515, 1621, 1632, 1633, 1671, 1766, 3054, 3055, 3080, 3101, 3104, 3138, 3163, 3192, 3492, 3574, 3606, 3746
Zero-point energy: 556.6 kJ/mol
Entropy at 298.15 K (vibrations below 60 cm^-1 counted as 60): 487.0 J/(mol K)
Rotational constants (GHz): 1.291, 0.445, 0.363

O=C(/C=C/CC1CC1)CCl, C8H11ClO

Frequencies (harmonic, cm-1): 31, 51, 68, 87, 130, 181, 215, 243, 306, 356, 406, 533, 590, 648, 756, 777, 799, 832, 843, 899, 927, 942, 960, 977, 1014, 1046, 1057, 1078, 1129, 1141, 1161, 1203, 1219, 1227, 1274, 1277, 1322, 1333, 1364, 1436, 1466, 1470, 1476, 1520, 1684, 1751, 3012, 3045, 3087, 3142, 3147, 3157, 3160, 3177, 3196, 3228, 3242
Zero-point energy: 453.4 kJ/mol
Entropy at 298.15 K (vibrations below 60 cm^-1 counted as 60): 440.8 J/(mol K)
Rotational constants (GHz): 1.800, 0.525, 0.437